Deprotonation enthalpies of O=C(O)c1ccc2ccc(C3CC3)nc2c1, calculated (isolated molecules, 298.15 K, ±0.03 eV):

ion formed: atom; deprotonation enthalpy (eV)
O=C([O-])c1ccc2ccc(C3CC3)nc2c1: O; 14.657